Computed conformers of COc1cccc(Cl)c1 (isolated molecules, atoms numbered as in the SMILES, hydrogens last, machine-learned potential, ±0.1 kcal/mol)

conformer: shape | ΔE (kcal/mol)
- 1: C1-O2-C3-C4 -179° | 0.00
- 2: C1-O2-C3-C4 -1° | 0.18